Bonds broken and formed (calculated, isolated molecules, 298.15 K, bond dissociation enthalpies in kJ/mol, from a machine-learned potential, ±1.9 kJ/mol)

S=C=NCCl + S (hydrogen sulfide) -> S=C=NC(S)Cl + [H][H] (hydrogen)
Broken: C-H in S=C=NCCl 369, S-H in S (hydrogen sulfide) 380
Formed: C-S in S=C=NC(S)Cl 250, H-H in [H][H] (hydrogen) 435
ΔH = 749 - 685 = 64 kJ/mol

CCC(=O)NCS + F (hydrogen fluoride) -> CCC(=O)F + NCS
Broken: C-N in CCC(=O)NCS 402, F-H in F (hydrogen fluoride) 570
Formed: C-F in CCC(=O)F 510, N-H in NCS 421
ΔH = 972 - 931 = 41 kJ/mol

CC(=O)ONc1cocn1 + Br (hydrogen bromide) -> CC(=O)OBr + Nc1cocn1
Broken: O-N in CC(=O)ONc1cocn1 164, Br-H in Br (hydrogen bromide) 365
Formed: O-Br in CC(=O)OBr 178, N-H in Nc1cocn1 368
ΔH = 529 - 546 = -17 kJ/mol